Bond dissociation enthalpies, calculated (isolated molecules, 298.15 K, ±1.9 kJ/mol)

OCCn1cnnc1

bond: radicals formed | bond dissociation enthalpy (kJ/mol)
C-O: hydroxyl radical, [OH] + [CH2]Cn1cnnc1 | 400
C-C: [CH2]O + [CH2]n1cnnc1 | 346
C-N: [CH2]CO + C1=NN=C[N]1 | 375
O-H: [O]CCn1cnnc1 + hydrogen atom, [H] | 447
C-H: O[CH]Cn1cnnc1 + hydrogen atom, [H] | 401
C-H: OC[CH]n1cnnc1 + hydrogen atom, [H] | 403
C-H: OCCn1[c]nnc1 + hydrogen atom, [H] | 495

OCCn1cnnn1

C-O: hydroxyl radical, [OH] + [CH2]Cn1cnnn1 | 403
C-C: [CH2]O + [CH2]n1cnnn1 | 353
C-N: [CH2]CO + C1=NN=N[N]1 | 422
O-H: [O]CCn1cnnn1 + hydrogen atom, [H] | 448
C-H: O[CH]Cn1cnnn1 + hydrogen atom, [H] | 397
C-H: OC[CH]n1cnnn1 + hydrogen atom, [H] | 401
C-H: OCCn1[c]nnn1 + hydrogen atom, [H] | 507